# Calculated enthalpies of isomers (gas phase, 298.15 K)

## C12H16O (±0.02 eV)

| isomer | relative enthalpy (eV) |
| --- | --- |
| c1coc([C@@H]2C[C@H]3CCC[C@@H]2C3)c1 | 0.000 |
| Cc1ccc([C@@H]2CC[C@H]2CO)cc1 | 0.348 |
| CO[C@@H]1CC[C@H]1c1ccc(C)cc1 | 0.654 |
| CC(C)(C)[C@@H]1C=C(c2ccco2)C1 | 1.321 |

## C11H9NO2 (±0.01 eV)

| isomer | relative enthalpy (eV) |
| --- | --- |
| Oc1nocc1/C=C/c1ccccc1 | 0.000 |
| Oc1nocc1/C=C\c1ccccc1 | 0.130 |